Calculated enthalpies of isomers (gas phase, 298.15 K)

C6H13BO5S (±0.2 kcal/mol):

{"isomer": "O=S(=O)(CCCO)[C@@H]1C[C@H]1B(O)O", "relative_enthalpy_kcal_per_mol": 0.0}
{"isomer": "O=S(=O)(CCCO)[C@@H]1C[C@@H]1B(O)O", "relative_enthalpy_kcal_per_mol": 0.8}

C9H15NS (±0.2 kcal/mol):

{"isomer": "C#C[C@@H]1CC[C@@H](SC)CCN1", "relative_enthalpy_kcal_per_mol": 0.0}
{"isomer": "C#C[C@@H]1CC[C@H](SC)CCN1", "relative_enthalpy_kcal_per_mol": 0.9}

C5H13OPS (±0.4 kcal/mol):

{"isomer": "CS[C@@H](O)CP(C)C", "relative_enthalpy_kcal_per_mol": 0.0}
{"isomer": "COCSCP(C)C", "relative_enthalpy_kcal_per_mol": 13.5}
{"isomer": "CP(C)CC[S@@](C)=O", "relative_enthalpy_kcal_per_mol": 14.0}
{"isomer": "CC(C)C[P@@H][S@](C)=O", "relative_enthalpy_kcal_per_mol": 15.4}

C7H10BN3O5 (±0.7 kcal/mol):

{"isomer": "COc1ncc(B(O)O[C@@H](O)C(N)=O)cn1", "relative_enthalpy_kcal_per_mol": 0.0}
{"isomer": "O=C(Oc1cnon1)[C@@H]1CCCN1B(O)O", "relative_enthalpy_kcal_per_mol": 41.6}

C13H17NO (±0.2 kcal/mol):

{"isomer": "CCc1cccc(/C=C/CNC(C)=O)c1", "relative_enthalpy_kcal_per_mol": 0.0}
{"isomer": "CCc1cccc(/C=C\\CNC(C)=O)c1", "relative_enthalpy_kcal_per_mol": 0.8}

C15H19BFNO3 (±0.3 kcal/mol):

{"isomer": "O=C(N[C@]1(F)C[C@H](B(O)O)C1)c1cccc2c1CCCC2", "relative_enthalpy_kcal_per_mol": 0.0}
{"isomer": "O=C(N[C@]1(F)C[C@@H](B(O)O)C1)c1cccc2c1CCCC2", "relative_enthalpy_kcal_per_mol": 1.1}